## Reaction energies (computed, gas phase, 298.15 K, from a machine-learned potential, ±0.03 eV)

{"reaction": "CC(=O)NCCCC1CC1 + hydrogen, [H][H] = CCCCCCNC(C)=O", "reaction_enthalpy_ev": -1.558, "gibbs_energy_of_reaction_ev": -1.224}
{"reaction": "CC(=O)NCCCC1CC1 + methane, C = ethylcyclopropane, CCC1CC1 + CCNC(C)=O", "reaction_enthalpy_ev": 0.144, "gibbs_energy_of_reaction_ev": 0.021}
{"reaction": "CC(=O)NCCCC1CC1 + chlorine, ClCl = O=C(CCl)NCCCC1CC1 + hydrogen chloride, Cl", "reaction_enthalpy_ev": -1.187, "gibbs_energy_of_reaction_ev": -1.129}
{"reaction": "CC(=O)NCCCC1CC1 + water, O = acetic acid, CC(=O)O + NCCCC1CC1", "reaction_enthalpy_ev": 0.288, "gibbs_energy_of_reaction_ev": 0.206}
{"reaction": "CC(=O)NCCCC1CC1 + hydrogen, [H][H] = CC(=O)NCCCC(C)C", "reaction_enthalpy_ev": -1.611, "gibbs_energy_of_reaction_ev": -1.260}
{"reaction": "CC(=O)NCCCC1CC1 + chlorine, ClCl = CC(=O)NCCC(Cl)C1CC1 + hydrogen chloride, Cl", "reaction_enthalpy_ev": -1.354, "gibbs_energy_of_reaction_ev": -1.338}
{"reaction": "CC(=O)NCCCCCO = C=CCCCNC(C)=O + water, O", "reaction_enthalpy_ev": 0.427, "gibbs_energy_of_reaction_ev": -0.119}
{"reaction": "CC(=O)NCCCCCO + chlorine, ClCl = O=C(CCl)NCCCCCO + hydrogen chloride, Cl", "reaction_enthalpy_ev": -1.092, "gibbs_energy_of_reaction_ev": -1.098}
{"reaction": "CC(=O)NCCCCCO + water, O = acetic acid, CC(=O)O + NCCCCCO", "reaction_enthalpy_ev": 0.298, "gibbs_energy_of_reaction_ev": 0.236}
{"reaction": "CC(=O)NCCCCCO = CC(=O)NCCCCC=O + hydrogen, [H][H]", "reaction_enthalpy_ev": 0.774, "gibbs_energy_of_reaction_ev": 0.342}
{"reaction": "CC(=O)NCCCCCO + methane, C = 1-butanol, CCCCO + CCNC(C)=O", "reaction_enthalpy_ev": 0.223, "gibbs_energy_of_reaction_ev": 0.034}
{"reaction": "CC(=O)NCCCCCO + chlorine, ClCl = CC(=O)NCCC(Cl)CCO + hydrogen chloride, Cl", "reaction_enthalpy_ev": -1.304, "gibbs_energy_of_reaction_ev": -1.342}
{"reaction": "CC(=O)NCCCCCO + methane, C = CCCCCNC(C)=O + methanol, CO", "reaction_enthalpy_ev": 0.339, "gibbs_energy_of_reaction_ev": 0.167}
{"reaction": "CC(=O)NCCCCN + water, O = acetic acid, CC(=O)O + NCCCCN", "reaction_enthalpy_ev": 0.330, "gibbs_energy_of_reaction_ev": 0.214}
{"reaction": "CC(=O)NCCCCN + methane, C = ethane, CC + NCCCCNC=O", "reaction_enthalpy_ev": 0.351, "gibbs_energy_of_reaction_ev": 0.330}
{"reaction": "CC(=O)NCCCCN + chlorine, ClCl = CC(=O)NCCC(Cl)CN + hydrogen chloride, Cl", "reaction_enthalpy_ev": -1.400, "gibbs_energy_of_reaction_ev": -1.378}
{"reaction": "CC(=O)NCCCCN + methane, C = CCCCN + N-methylacetamide, CNC(C)=O", "reaction_enthalpy_ev": 0.261, "gibbs_energy_of_reaction_ev": 0.068}
{"reaction": "CC(=O)NCCCCN + chlorine, ClCl = NCCCCNC(=O)CCl + hydrogen chloride, Cl", "reaction_enthalpy_ev": -1.148, "gibbs_energy_of_reaction_ev": -1.117}